Calculated electron affinities of radicals (isolated molecules, 298.15 K, machine-learned potential, ±0.5 kcal/mol):

radical,anion,electron affinity (kcal/mol)
C#Cc1nc(C[NH])co1,C#Cc1nc(C[NH-])co1,23.7
C#CCN(C)C(=O)[CH]C1CC1,C#CCN(C)C(=O)[CH-]C1CC1,35.4
COCOC(=O)[C](N)SC,COCOC(=O)[C-](N)SC,36.8
CCCNC(=O)N[CH]S(C)(=O)=O,CCCNC(=O)N[CH-]S(C)(=O)=O,42.9
[CH2]C(=O)NCB(O)O,[CH2-]C(=O)NCB(O)O,48.1
CS[CH]C(=O)C[N+](=O)[O-],CS[CH-]C(=O)C[N+](=O)[O-],55.3
[CH2]S(=O)(=O)CNC(=O)NCCC,[CH2-]S(=O)(=O)CNC(=O)NCCC,55.9
CC(=O)[N]CB(O)O,CC(=O)[N-]CB(O)O,67.8
CCC[N]C(=O)NCS(C)(=O)=O,CCC[N-]C(=O)NCS(C)(=O)=O,71.9
CCCNC(=O)[N]CS(C)(=O)=O,CCCNC(=O)[N-]CS(C)(=O)=O,76.0
CC(=O)NCB([O])O,CC(=O)NCB([O-])O,77.1
[C]#CCN(C)C(=O)CC1CC1,[C-]#CCN(C)C(=O)CC1CC1,79.0
[C]#Cc1nc(CN)co1,[C-]#Cc1nc(CN)co1,84.4
CCc1cc(C([O])=O)ccn1,CCc1cc(C(=O)[O-])ccn1,89.6